## Bond dissociation enthalpy by substituent, computed (isolated molecules, 298.15 K, machine-learned potential, ±0.03 eV)

| substituent | molecule | product | bond dissociation enthalpy (eV) |
| --- | --- | --- | --- |
| methylthio | COP(=O)(OC)Oc1ccc(SC)cc1 | COP(=O)(OC)Oc1[c]cc(SC)cc1 + [H] | 4.978 |
| formyl | COP(=O)(OC)Oc1ccc(C=O)cc1 | COP(=O)(OC)Oc1[c]cc(C=O)cc1 + [H] | 4.989 |
| acetoxy | COP(=O)(OC)Oc1ccc(OC(C)=O)cc1 | COP(=O)(OC)Oc1[c]cc(OC(C)=O)cc1 + [H] | 4.993 |
| methylsulfonyl | COP(=O)(OC)Oc1ccc(S(C)(=O)=O)cc1 | COP(=O)(OC)Oc1[c]cc(S(C)(=O)=O)cc1 + [H] | 4.994 |
| ethynyl | C#Cc1ccc(OP(=O)(OC)OC)cc1 | C#Cc1c[c]c(OP(=O)(OC)OC)cc1 + [H] | 4.994 |
| H | COP(=O)(OC)Oc1ccccc1 | COP(=O)(OC)Oc1[c]cccc1 + [H] | 5.003 |
| fluoro | COP(=O)(OC)Oc1ccc(F)cc1 | COP(=O)(OC)Oc1[c]cc(F)cc1 + [H] | 5.022 |